Computed tautomeric equilibria (isolated molecules, 298.15 K, ±2 kJ/mol)

tautomer A	tautomer B	ΔH (A to B) (kJ/mol)	ΔG (A to B) (kJ/mol)	B at equilibrium (%)
C=CC=C(C(=N)O)C(=O)Cl	C=CC=C(C(N)=O)C(=O)Cl	-61.3	-62.0	>99
C=CCOCC=COC(=C)O	C=CCOCC=COC(C)=O	-108.7	-111.9	>99
CCc1ccc2[nH]c(-c3ccccc3)nc2c1	CCc1ccc2nc(-c3ccccc3)[nH]c2c1	-0.5	-0.5	55